## Isomers of C8H20N2Si, computed (isolated molecules, 298.15 K, from a machine-learned potential, ±0.9 kJ/mol)

isomer: enthalpy above the lowest of these (kJ/mol)
- C[Si](C)(C)[C@@H]1CC[C@H](NN)C1: 2.7
- C[Si](C)(C)[C@@H]1CC[C@@H](NN)C1: 0.0